**Calculated enthalpies of isomers (gas phase, 298.15 K)**

C11H13N3OS (±0.011 eV)

{"isomer": "CC(C)(C)c1nccc2snc(/C=N\\O)c12", "relative_enthalpy_ev": 0.000}
{"isomer": "CC(C)(C)c1nccc2snc(/C=N/O)c12", "relative_enthalpy_ev": 0.026}

C9H18N2O2 (±0.02 eV)

{"isomer": "CC(C)(C)[C@]1(CNC(N)=O)C[C@H]1O", "relative_enthalpy_ev": 0.000}
{"isomer": "N[C@H]1C[C@H](C=O)CC[C@]1(N)CCO", "relative_enthalpy_ev": 0.148}

C6H8BBrN2O2 (±0.02 eV)

{"isomer": "C[C@H](B(O)O)c1ncc(Br)cn1", "relative_enthalpy_ev": 0.000}
{"isomer": "CCOB(O)c1ccnnc1Br", "relative_enthalpy_ev": 1.491}

C16H22NO6P (±0.04 eV)

{"isomer": "CCc1oc(CO)cc1Oc1[nH]c([C@H](O)C(=O)OC)cc1P(C)C", "relative_enthalpy_ev": 1.523}
{"isomer": "CC(=O)N/C(=C\\c1cccc(CCOC(=O)O)c1CO)[P@](C)CO", "relative_enthalpy_ev": 0.000}